Heats of reaction (computed, gas phase, 298.15 K, ±0.6 kcal/mol)

reaction	ΔH (kcal/mol)
CCCc1cccc(C)c1 + methanol (CO) → CCCc1cccc(CO)c1 + methane (C)	-4.7
CC(=O)OC(B(O)O)C(C)Cl → C=CC(OC(C)=O)B(O)O + hydrogen chloride (Cl)	18.2
CN(CO)C(=O)CS(C)=O + water (O) → CSCC(=O)N(C)CO + hydrogen peroxide (OO)	55.4
NCN1C(Cl)C1B(O)O + hydrogen chloride (Cl) → NCN1CC1B(O)O + chlorine (ClCl)	29.4
CC#CCCCc1ccc(C#N)cc1Cl + hydrogen chloride (Cl) → CC#CCCCc1ccc(C#N)cc1 + chlorine (ClCl)	28.9
O=[N+]([O-])NCCCCCCCl → C=CCCCCN[N+](=O)[O-] + hydrogen chloride (Cl)	14.3
methyl formate (COC=O) + Cc1nc(C#N)cc(S(C)(=O)=O)n1 → COC(=O)c1nc(C#N)cc(S(C)(=O)=O)n1 + methane (C)	1.1
CC(=O)OCC(O)CCO → CC(=O)OCC(=O)CCO + hydrogen ([H][H])	15.2
C#CC1CCN(C(Br)CBr)C(=O)C1 → C#CC1CCN(C=C)C(=O)C1 + bromine (BrBr)	26.8
O=S1CCCCC1S + water (O) → SC1CCCCS1 + hydrogen peroxide (OO)	53.4
CC(Cl)Cl + dimethyl ether (COC) → COCC(Cl)Cl + methane (C)	-3.4